Conformers, computed (isolated molecules, atoms numbered as in the SMILES, hydrogens last, ±0.4 kJ/mol)

FCCC(Br)Br:

{"conformer": "1", "shape": "F1-C2-C3-C4 -61°; C2-C3-C4-Br5 -65°", "energy_above_the_lowest_kj_per_mol": 0.0}
{"conformer": "2", "shape": "F1-C2-C3-C4 -180°; C2-C3-C4-Br5 62°", "energy_above_the_lowest_kj_per_mol": 6.0}
{"conformer": "3", "shape": "F1-C2-C3-C4 -175°; C2-C3-C4-Br5 -63°", "energy_above_the_lowest_kj_per_mol": 6.7}
{"conformer": "4", "shape": "F1-C2-C3-C4 84°; C2-C3-C4-Br5 64°", "energy_above_the_lowest_kj_per_mol": 11.9}
{"conformer": "5", "shape": "F1-C2-C3-C4 84°; C2-C3-C4-Br5 -64°", "energy_above_the_lowest_kj_per_mol": 13.5}

CS[C@H]1C[C@H](C(N)=O)CO1:

{"conformer": "1", "shape": "C1-S2-C3-C4 180°; C4-C5-C6-N7 -69°; C5-C6-N7-H18 -177°; hydrogen bond N7-H···O10 2.14 Å", "energy_above_the_lowest_kj_per_mol": 0.0}
{"conformer": "2", "shape": "C1-S2-C3-C4 -175°; C4-C5-C6-N7 139°; C5-C6-N7-H18 -179°", "energy_above_the_lowest_kj_per_mol": 5.5}
{"conformer": "3", "shape": "C1-S2-C3-C4 179°; C4-C5-C6-N7 174°; C5-C6-N7-H18 2°", "energy_above_the_lowest_kj_per_mol": 7.0}
{"conformer": "4", "shape": "C1-S2-C3-C4 -66°; C4-C5-C6-N7 -77°; C5-C6-N7-H18 -178°; hydrogen bond N7-H···O10 2.15 Å", "energy_above_the_lowest_kj_per_mol": 11.5}
{"conformer": "5", "shape": "C1-S2-C3-C4 65°; C4-C5-C6-N7 -73°; C5-C6-N7-H18 -178°; hydrogen bond N7-H···O10 2.12 Å", "energy_above_the_lowest_kj_per_mol": 14.7}

CS[C@H]1C[C@@H](C(N)=O)CO1:

{"conformer": "1", "shape": "C1-S2-C3-C4 176°; C4-C5-C6-N7 67°; C5-C6-N7-H18 -2°; hydrogen bond N7-H···O10 2.20 Å", "energy_above_the_lowest_kj_per_mol": 0.0}
{"conformer": "2", "shape": "C1-S2-C3-C4 179°; C4-C5-C6-N7 -136°; C5-C6-N7-H18 6°", "energy_above_the_lowest_kj_per_mol": 1.9}
{"conformer": "3", "shape": "C1-S2-C3-C4 -63°; C4-C5-C6-N7 67°; C5-C6-N7-H18 175°; hydrogen bond N7-H···O10 2.26 Å", "energy_above_the_lowest_kj_per_mol": 7.7}
{"conformer": "4", "shape": "C1-S2-C3-C4 -62°; C4-C5-C6-N7 -172°; C5-C6-N7-H18 -179°", "energy_above_the_lowest_kj_per_mol": 10.8}